Computed electron affinities of radicals (gas phase, 298.15 K, machine-learned potential, ±1.8 kJ/mol)

radical,anion,electron affinity (kJ/mol)
N#C[CH]C=CC1CC1,N#C[CH-]C=CC1CC1,158
CC1=C[N]N=C1,Cc1cn[n-]c1,265
[O]c1cccs1,[O-]c1cccs1,195